# Bond strengths, computed (isolated molecules, 298.15 K, some bonds left out, ±0.5 kcal/mol)

## CCN1CCOC(C(=O)OC)C1

| bond | radicals formed | bond dissociation enthalpy (kcal/mol) |
| --- | --- | --- |
| C-C | methyl radical, [CH3] + [CH2]N1CCOC(C(=O)OC)C1 | 82.4 |
| C-N | ethyl radical, [CH2]C + COC(=O)C1C[N]CCO1 | 80.9 |
| C-C | CCN1C[CH]OCC1 + CO[C]=O | 88.9 |
| C-O | CCN1CCOC([C]=O)C1 + methoxy radical, C[O] | 99.8 |
| C-O | CCN1CCOC(C([O])=O)C1 + methyl radical, [CH3] | 87.6 |
| C-H | [CH2]CN1CCOC(C(=O)OC)C1 + hydrogen atom, [H] | 101.9 |
| C-H | C[CH]N1CCOC(C(=O)OC)C1 + hydrogen atom, [H] | 93.4 |
| C-H | CCN1[CH]COC(C(=O)OC)C1 + hydrogen atom, [H] | 93.9 |
| C-H | CCN1C[CH]OC(C(=O)OC)C1 + hydrogen atom, [H] | 98.1 |
| C-H | [CH2]OC(=O)C1CN(CC)CCO1 + hydrogen atom, [H] | 100.1 |
| C-H | CCN1[CH]C(C(=O)OC)OCC1 + hydrogen atom, [H] | 93.8 |

## CCN1CCOC(C(C)C)C1

| bond | radicals formed | bond dissociation enthalpy (kcal/mol) |
| --- | --- | --- |
| C-C | methyl radical, [CH3] + [CH2]N1CCOC(C(C)C)C1 | 81.8 |
| C-N | ethyl radical, [CH2]C + CC(C)C1C[N]CCO1 | 80.1 |
| C-C | CCN1C[CH]OCC1 + isopropyl radical, C[CH]C | 86.9 |
| C-C | C[CH]C1CN(CC)CCO1 + methyl radical, [CH3] | 88.9 |
| C-H | [CH2]CN1CCOC(C(C)C)C1 + hydrogen atom, [H] | 101.1 |
| C-H | C[CH]N1CCOC(C(C)C)C1 + hydrogen atom, [H] | 92.4 |
| C-H | CCN1[CH]COC(C(C)C)C1 + hydrogen atom, [H] | 93.0 |
| C-H | CCN1C[CH]OC(C(C)C)C1 + hydrogen atom, [H] | 97.0 |
| C-H | CCN1CCO[C](C(C)C)C1 + hydrogen atom, [H] | 96.2 |
| C-H | CCN1CCOC([C](C)C)C1 + hydrogen atom, [H] | 97.5 |
| C-H | [CH2]C(C)C1CN(CC)CCO1 + hydrogen atom, [H] | 101.6 |
| C-H | CCN1[CH]C(C(C)C)OCC1 + hydrogen atom, [H] | 93.0 |

## CCN1CCOC(C(N)=O)C1

| bond | radicals formed | bond dissociation enthalpy (kcal/mol) |
| --- | --- | --- |
| C-C | methyl radical, [CH3] + [CH2]N1CCOC(C(N)=O)C1 | 82.4 |
| C-N | ethyl radical, [CH2]C + NC(=O)C1C[N]CCO1 | 81.2 |
| C-C | CCN1C[CH]OCC1 + N[C]=O | 87.3 |
| C-N | CCN1CCOC([C]=O)C1 + amino radical, [NH2] | 103.0 |
| C-H | [CH2]CN1CCOC(C(N)=O)C1 + hydrogen atom, [H] | 101.3 |
| C-H | C[CH]N1CCOC(C(N)=O)C1 + hydrogen atom, [H] | 92.8 |
| C-H | CCN1[CH]COC(C(N)=O)C1 + hydrogen atom, [H] | 92.9 |
| C-H | CCN1C[CH]OC(C(N)=O)C1 + hydrogen atom, [H] | 97.8 |
| N-H | CCN1CCOC(C([NH])=O)C1 + hydrogen atom, [H] | 116.4 |
| C-H | CCN1[CH]C(C(N)=O)OCC1 + hydrogen atom, [H] | 93.2 |